Conformers of CC(C)(C)CSCB(O)O (computed, isolated molecules, atoms numbered as in the SMILES, hydrogens last, ±0.004 eV)

conformer	shape	energy above the lowest (eV)
1	C1-C2-C5-S6 -180°; C2-C5-S6-C7 178°; C5-S6-C7-B8 -72°; S6-C7-B8-O9 162°; C7-B8-O9-H24 178°	0.000
2	C1-C2-C5-S6 -62°; C2-C5-S6-C7 -95°; C5-S6-C7-B8 -67°; S6-C7-B8-O9 160°; C7-B8-O9-H24 177°	0.001
3	C1-C2-C5-S6 64°; C2-C5-S6-C7 -172°; C5-S6-C7-B8 71°; S6-C7-B8-O9 -163°; C7-B8-O9-H24 2°	0.096
4	C1-C2-C5-S6 -56°; C2-C5-S6-C7 -171°; C5-S6-C7-B8 83°; S6-C7-B8-O9 95°; C7-B8-O9-H24 -175°	0.253